Calculated bond dissociation enthalpy by substituent (isolated molecules, 298.15 K, machine-learned potential, ±2 kJ/mol)

substituent	molecule	product	bond dissociation enthalpy (kJ/mol)
ethynyl	C#Cc1ccc2ccc(C)cc2n1	C#Cc1[c]cc2ccc(C)cc2n1 + [H]	477.1
ethyl	CCc1ccc2ccc(C)cc2n1	CCc1[c]cc2ccc(C)cc2n1 + [H]	471.7
benzyl	Cc1ccc2ccc(Cc3ccccc3)nc2c1	Cc1ccc2c[c]c(Cc3ccccc3)nc2c1 + [H]	473.3
chloro	Cc1ccc2ccc(Cl)nc2c1	Cc1ccc2c[c]c(Cl)nc2c1 + [H]	479.7
methoxy	COc1ccc2ccc(C)cc2n1	COc1[c]cc2ccc(C)cc2n1 + [H]	479.5
phenyl	Cc1ccc2ccc(-c3ccccc3)nc2c1	Cc1ccc2c[c]c(-c3ccccc3)nc2c1 + [H]	466.9
carboxy	Cc1ccc2ccc(C(=O)O)nc2c1	Cc1ccc2c[c]c(C(=O)O)nc2c1 + [H]	485.4
carbamoyl	Cc1ccc2ccc(C(N)=O)nc2c1	Cc1ccc2c[c]c(C(N)=O)nc2c1 + [H]	484.2
acetamido	CC(=O)Nc1ccc2ccc(C)cc2n1	CC(=O)Nc1[c]cc2ccc(C)cc2n1 + [H]	477.2
dimethylamino	Cc1ccc2ccc(N(C)C)nc2c1	Cc1ccc2c[c]c(N(C)C)nc2c1 + [H]	462.6
acetoxy	CC(=O)Oc1ccc2ccc(C)cc2n1	CC(=O)Oc1[c]cc2ccc(C)cc2n1 + [H]	478.2
hydroxy	Cc1ccc2ccc(O)nc2c1	Cc1ccc2c[c]c(O)nc2c1 + [H]	480.3

substituent	molecule	product	bond dissociation enthalpy (kJ/mol)
chloro	C#Cc1cc2ccc(Cl)cc2o1	C#Cc1cc2[c]cc(Cl)cc2o1 + [H]	476.3
cyclopropyl	C#Cc1cc2ccc(C3CC3)cc2o1	C#Cc1cc2[c]cc(C3CC3)cc2o1 + [H]	474.4
acetamido	C#Cc1cc2ccc(NC(C)=O)cc2o1	C#Cc1cc2[c]cc(NC(C)=O)cc2o1 + [H]	475.8
hydroxy	C#Cc1cc2ccc(O)cc2o1	C#Cc1cc2[c]cc(O)cc2o1 + [H]	475.6
isopropyl	C#Cc1cc2ccc(C(C)C)cc2o1	C#Cc1cc2[c]cc(C(C)C)cc2o1 + [H]	474.2
methoxy	C#Cc1cc2ccc(OC)cc2o1	C#Cc1cc2[c]cc(OC)cc2o1 + [H]	475.2
amino	C#Cc1cc2ccc(N)cc2o1	C#Cc1cc2[c]cc(N)cc2o1 + [H]	474.7
trifluoromethyl	C#Cc1cc2ccc(C(F)(F)F)cc2o1	C#Cc1cc2[c]cc(C(F)(F)F)cc2o1 + [H]	477.8
methoxycarbonyl	C#Cc1cc2ccc(C(=O)OC)cc2o1	C#Cc1cc2[c]cc(C(=O)OC)cc2o1 + [H]	476.6
cyano	C#Cc1cc2ccc(C#N)cc2o1	C#Cc1cc2[c]cc(C#N)cc2o1 + [H]	478.1
dimethylamino	C#Cc1cc2ccc(N(C)C)cc2o1	C#Cc1cc2[c]cc(N(C)C)cc2o1 + [H]	473.5
mercapto	C#Cc1cc2ccc(S)cc2o1	C#Cc1cc2[c]cc(S)cc2o1 + [H]	475.4

substituent	molecule	product	bond dissociation enthalpy (kJ/mol)
chloro	CC(=O)c1cncc(Cl)c1	CC(=O)c1[c]c(Cl)cnc1 + [H]	475.5
H	CC(=O)c1cccnc1	CC(=O)c1[c]ccnc1 + [H]	467.9
mercapto	CC(=O)c1cncc(S)c1	CC(=O)c1[c]c(S)cnc1 + [H]	470.7
methyl	CC(=O)c1cncc(C)c1	CC(=O)c1[c]c(C)cnc1 + [H]	467.2
methylthio	CSc1cncc(C(C)=O)c1	CSc1[c]c(C(C)=O)cnc1 + [H]	472.5
phenyl	CC(=O)c1cncc(-c2ccccc2)c1	CC(=O)c1[c]c(-c2ccccc2)cnc1 + [H]	468.1
acetoxy	CC(=O)Oc1cncc(C(C)=O)c1	CC(=O)Oc1[c]c(C(C)=O)cnc1 + [H]	469.4
formyl	CC(=O)c1cncc(C=O)c1	CC(=O)c1[c]c(C=O)cnc1 + [H]	471.3
hydroxy	CC(=O)c1cncc(O)c1	CC(=O)c1[c]c(O)cnc1 + [H]	474.5
cyano	CC(=O)c1cncc(C#N)c1	CC(=O)c1[c]c(C#N)cnc1 + [H]	474.5
amino	CC(=O)c1cncc(N)c1	CC(=O)c1[c]c(N)cnc1 + [H]	472.8
dimethylamino	CC(=O)c1cncc(N(C)C)c1	CC(=O)c1[c]c(N(C)C)cnc1 + [H]	465.7